**Geometry and vibrations of Cl[C@H]1O[C@H](OCn2cccn2)CC[C@H](Br)[C@H]2c3cnnnc3C[C@H]21, C15H17BrClN5O2 (computed, gas phase, Å, at the energy minimum)**

Frequencies (harmonic, cm-1): 13, 33, 39, 62, 65, 73, 81, 108, 132, 141, 166, 175, 219, 233, 245, 269, 270, 286, 347, 360, 370, 379, 416, 454, 485, 500, 518, 559, 596, 597, 630, 646, 670, 670, 683, 755, 767, 770, 779, 800, 821, 829, 860, 861, 895, 907, 910, 931, 932, 948, 951, 968, 979, 1002, 1011, 1031, 1034, 1063, 1070, 1078, 1084, 1110, 1113, 1130, 1170, 1183, 1186, 1198, 1212, 1231, 1237, 1248, 1259, 1272, 1282, 1283, 1311, 1314, 1328, 1338, 1339, 1371, 1382, 1383, 1394, 1408, 1415, 1417, 1435, 1437, 1444, 1452, 1476, 1478, 1484, 1504, 1510, 1562, 1582, 1624, 3017, 3034, 3059, 3064, 3069, 3082, 3093, 3094, 3112, 3114, 3132, 3153, 3172, 3181, 3252, 3258, 3282
Zero-point energy: 844.5 kJ/mol
Entropy at 298.15 K (vibrations below 60 cm^-1 counted as 60): 625.7 J/(mol K)
Rotational constants (GHz): 0.241, 0.154, 0.126

41
C15H17BrClN5O2
H -3.078 -2.648 0.245
C 1.443 0.129 0.047
H 0.099 2.711 -3.996
C 0.522 0.851 2.308
C 0.903 2.157 -3.548
H -1.176 -2.977 1.641
H 0.076 0.136 -3.037
C -2.233 -2.012 -0.023
C 0.235 -1.874 0.517
H 3.534 -0.859 -2.224
C -2.289 0.080 1.112
H 2.681 3.530 -3.527
H 2.184 -0.512 1.968
C 1.732 0.369 1.513
C 2.524 -0.602 -1.924
N -3.673 1.287 -0.891
N 2.111 0.581 -2.619
H 1.823 -1.395 -2.180
Br 0.422 -1.480 4.010
N -3.351 -0.006 -1.024
O 0.286 -0.674 -0.175
C -2.675 -0.582 -0.044
H 2.497 1.145 1.542
H -0.047 1.561 1.700
C 2.227 2.580 -3.305
H 0.896 1.414 3.163
H -2.257 -1.260 2.737
C -1.156 -2.042 1.086
H -2.481 2.038 2.039
H -1.860 -2.349 -0.987
Cl 0.624 -3.269 -0.568
C 0.867 0.865 -3.085
H 1.180 1.066 -0.447
C -0.486 -0.145 2.895
H 0.991 -1.935 1.292
N 2.956 1.627 -2.736
N -3.363 1.970 0.186
H -1.054 0.416 3.636
C -2.685 1.390 1.196
O 2.583 -0.430 -0.518
C -1.533 -0.851 2.025